Conformers, computed (isolated molecules, atoms numbered as in the SMILES, hydrogens last, machine-learned potential, ±0.4 kJ/mol):

CC(C)N1C[C@H](C#N)CC1=O

| conformer | shape | relative energy (kJ/mol) |
| --- | --- | --- |
| 1 | C1-C2-N4-C5 70° | 0.0 |
| 2 | C1-C2-N4-C5 -58° | 2.1 |
| 3 | C1-C2-N4-C5 -68° | 2.2 |
| 4 | C1-C2-N4-C5 97° | 5.5 |
| 5 | C1-C2-N4-C5 137° | 7.9 |

CC(C)N1C[C@H](C(=O)O)CC1=O

| conformer | shape | relative energy (kJ/mol) |
| --- | --- | --- |
| 1 | C1-C2-N4-C5 -68°; C5-C6-C7-O8 -18°; C6-C7-O9-H23 177° | 0.0 |
| 2 | C1-C2-N4-C5 71°; C5-C6-C7-O8 -2°; C6-C7-O9-H23 179° | 0.1 |
| 3 | C1-C2-N4-C5 52°; C5-C6-C7-O8 3°; C6-C7-O9-H23 -180° | 0.3 |
| 4 | C1-C2-N4-C5 -58°; C5-C6-C7-O8 -106°; C6-C7-O9-H23 -178° | 0.6 |
| 5 | C1-C2-N4-C5 -58°; C5-C6-C7-O8 -113°; C6-C7-O9-H23 180° | 2.3 |

CC(C)N1C[C@H](C(C)(C)C)CC1=O

| conformer | shape | relative energy (kJ/mol) |
| --- | --- | --- |
| 1 | C1-C2-N4-C5 -70°; C5-C6-C7-C8 175° | 0.0 |
| 2 | C1-C2-N4-C5 -50°; C5-C6-C7-C8 -62° | 0.3 |
| 3 | C1-C2-N4-C5 -53°; C5-C6-C7-C8 -58° | 1.5 |
| 4 | C1-C2-N4-C5 -103°; C5-C6-C7-C8 -179° | 7.4 |

CC(C)N1C[C@H](C2CC2)CC1=O

| conformer | shape | relative energy (kJ/mol) |
| --- | --- | --- |
| 1 | C1-C2-N4-C5 -52°; C5-C6-C7-C8 87° | 0.0 |
| 2 | C1-C2-N4-C5 71°; C5-C6-C7-C8 154° | 0.0 |
| 3 | C1-C2-N4-C5 -74°; C5-C6-C7-C8 88° | 0.6 |
| 4 | C1-C2-N4-C5 75°; C5-C6-C7-C8 -77° | 4.0 |
| 5 | C1-C2-N4-C5 -52°; C5-C6-C7-C8 45° | 4.5 |

CC(C)N1C[C@H](CN)CC1=O

| conformer | shape | relative energy (kJ/mol) |
| --- | --- | --- |
| 1 | C1-C2-N4-C5 -54°; C5-C6-C7-N8 65°; C6-C7-N8-H24 72° | 0.0 |
| 2 | C1-C2-N4-C5 -70°; C5-C6-C7-N8 59°; C6-C7-N8-H24 -174° | 1.7 |
| 3 | C1-C2-N4-C5 -59°; C5-C6-C7-N8 176°; C6-C7-N8-H24 -177° | 4.0 |
| 4 | C1-C2-N4-C5 -49°; C5-C6-C7-N8 -54°; C6-C7-N8-H24 174° | 4.2 |
| 5 | C1-C2-N4-C5 -52°; C5-C6-C7-N8 178°; C6-C7-N8-H24 59° | 5.1 |